Electron affinities of radicals (calculated, gas phase, 298.15 K, ±0.5 kcal/mol)

| radical | anion | electron affinity (kcal/mol) |
| --- | --- | --- |
| CN(C)[CH]C(=O)Br | CN(C)[CH-]C(=O)Br | 46.0 |
| CN(C)[CH]C(=O)C(F)F | CN(C)[CH-]C(=O)C(F)F | 36.2 |
| CN(C)CC(=O)[C](F)F | CN(C)CC(=O)[C-](F)F | 42.9 |
| CN(C)[CH]C(=O)CC(=O)O | CN(C)[CH-]C(=O)CC(=O)O | 30.8 |
| CN(C)CC(=O)[CH]C(=O)O | CN(C)CC(=O)[CH-]C(=O)O | 75.2 |
| CN(C)CC(=O)CC([O])=O | CN(C)CC(=O)CC(=O)[O-] | 87.2 |
| CN(C)[CH]C(=O)CCl | CN(C)[CH-]C(=O)CCl | 34.8 |
| CN(C)CC(=O)[CH]Cl | CN(C)CC(=O)[CH-]Cl | 49.0 |
| CN(C)[CH]C(=O)S(C)=O | CN(C)[CH-]C(=O)S(C)=O | 41.3 |
| [CH2]S(=O)C(=O)CN(C)C | [CH2-]S(=O)C(=O)CN(C)C | 49.5 |
| CN(C)[CH]C(N)=O | CN(C)[CH-]C(N)=O | 27.2 |
| CN(C)CC([NH])=O | CN(C)CC([NH-])=O | 67.5 |
| COC(=O)C(=O)[CH]c1ccc(F)cc1 | COC(=O)C(=O)[CH-]c1ccc(F)cc1 | 58.5 |